**Tautomers (computed, isolated molecules, 298.15 K, ±0.018 to 0.04 eV)**

tautomer A: tautomer B | ΔH (A to B) (eV) | ΔG (A to B) (eV)
[N-]=[NH+]C=CC(O)=CC(=O)O: [N-]=[N+]=CCC(=O)CC(=O)O | -1.060 | -1.120
[N-]=[N+]=CC=C(O)C=C(O)O: [N-]=[N+]=CCC(=O)CC(=O)O | -0.946 | -0.971
[N-]=[N+]=CCC(O)=CC(=O)O: [N-]=[N+]=CCC(=O)CC(=O)O | 0.133 | 0.086
CN=C1C(C(C)(C)CC#N)=CC=C(NC(C)C)C1=C(C)O: CNc1c(C(C)(C)CC#N)ccc(NC(C)C)c1C(C)=O | -1.227 | -1.237
C=C(O)C1=C(NC(C)C)C=CC(C(C)(C)CC#N)C1=NC: CNc1c(C(C)(C)CC#N)ccc(NC(C)C)c1C(C)=O | -1.236 | -1.238
C=C(O)C1=C(NC)C(C(C)(C)CC#N)=CCC1=NC(C)C: CNc1c(C(C)(C)CC#N)ccc(NC(C)C)c1C(C)=O | -1.439 | -1.455
CC(=N)C(O)NCCN: CC(N)C(=O)NCCN | -0.897 | -0.892
CC(N)=C(O)NCCN: CC(N)C(=O)NCCN | -1.047 | -1.074
C=C(N)C(O)NCCN: CC(N)C(=O)NCCN | -1.050 | -1.110
CC(N)C(O)=NCCN: CC(N)C(=O)NCCN | -0.563 | -0.597
C=CCC(N=O)C(C)C: C=CCC(=NO)C(C)C | -0.759 | -0.745
O=CC1CC(C(F)(F)F)CC=C1O: O=CC1CC(C(F)(F)F)CCC1=O | -0.330 | -0.336
OC=C1CC(C(F)(F)F)CC=C1O: O=CC1CC(C(F)(F)F)CCC1=O | -0.402 | -0.428
O=C1CCC(C(F)(F)F)CC1=CO: O=CC1CC(C(F)(F)F)CCC1=O | 0.171 | 0.134
O=CC1=C(O)CCC(C(F)(F)F)C1: O=CC1CC(C(F)(F)F)CCC1=O | 0.215 | 0.174
C=C(O)OOC(=O)CN(C)C: CC(=O)OOC(=O)CN(C)C | -1.008 | -1.046
CC(C)c1cccc(C(O)=CC(C)(C)C)c1: CC(C)c1cccc(C(=O)CC(C)(C)C)c1 | -0.531 | -0.522
C=C(O)Nc1coc(Cl)n1: CC(=O)Nc1coc(Cl)n1 | -1.112 | -1.124
CC(O)=Nc1coc(Cl)n1: CC(=O)Nc1coc(Cl)n1 | -0.318 | -0.354
COC(O)=C(N=C(O)c1ccccc1)C(C)C: COC(=O)C(NC(=O)c1ccccc1)C(C)C | -1.633 | -1.614
COC(=O)C(N=C(O)c1ccccc1)C(C)C: COC(=O)C(NC(=O)c1ccccc1)C(C)C | -0.571 | -0.599
COC(O)=C(NC(=O)c1ccccc1)C(C)C: COC(=O)C(NC(=O)c1ccccc1)C(C)C | -1.001 | -1.007
CC(C)c1n[nH]cc1C(=O)Nc1ccn(C(F)F)c1: CC(C)c1[nH]ncc1C(=O)Nc1ccn(C(F)F)c1 | -0.079 | -0.074
CC(C)C1=NN=CC1=C(O)Nc1ccn(C(F)F)c1: CC(C)c1[nH]ncc1C(=O)Nc1ccn(C(F)F)c1 | -1.579 | -1.563
CC(C)c1[nH]ncc1C(O)=Nc1ccn(C(F)F)c1: CC(C)c1[nH]ncc1C(=O)Nc1ccn(C(F)F)c1 | -0.516 | -0.518
CC(C)c1n[nH]cc1C(O)=Nc1ccn(C(F)F)c1: CC(C)c1[nH]ncc1C(=O)Nc1ccn(C(F)F)c1 | -0.550 | -0.556
C=C(O)NC(C)(C)CC=O: CC(=O)NC(C)(C)CC=O | -1.187 | -1.233
CC(O)=NC(C)(C)CC=O: CC(=O)NC(C)(C)CC=O | -0.691 | -0.736
C=C(O)NC(C)(C)C=CO: CC(=O)NC(C)(C)CC=O | -1.451 | -1.502
CC(=O)NC(C)(C)C=CO: CC(=O)NC(C)(C)CC=O | -0.462 | -0.456